## Calculated vibrations (gas phase, harmonic)

### C=C[C@H]1C[C@H](C(F)(F)F)C(=O)O1, C7H7F3O2

Harmonic vibrations (cm^-1): 54, 65, 86, 128, 146, 206, 291, 318, 341, 390, 479, 511, 554, 571, 602, 626, 688, 728, 802, 829, 865, 935, 964, 993, 1016, 1021, 1048, 1078, 1131, 1152, 1198, 1208, 1230, 1294, 1298, 1306, 1317, 1357, 1394, 1415, 1455, 1503, 1696, 1863, 3080, 3091, 3096, 3149, 3155, 3165, 3254
Zero-point energy: 359.7 kJ/mol
Entropy at 298.15 K (vibrations below 60 cm^-1 counted as 60): 430.1 J/(mol K)
Rotational constants (GHz): 1.715, 0.661, 0.585

### C=C(/C=C/OC(F)(F)F)CN, C6H8F3NO

Harmonic vibrations (cm^-1): 18, 57, 82, 115, 147, 196, 215, 268, 287, 324, 431, 448, 459, 520, 614, 628, 657, 693, 722, 833, 843, 867, 912, 918, 947, 997, 1035, 1084, 1157, 1184, 1209, 1253, 1291, 1306, 1322, 1359, 1368, 1427, 1462, 1518, 1656, 1662, 1720, 3009, 3058, 3149, 3176, 3238, 3240, 3502, 3589
Zero-point energy: 371.9 kJ/mol
Entropy at 298.15 K (vibrations below 60 cm^-1 counted as 60): 441.8 J/(mol K)
Rotational constants (GHz): 2.288, 0.502, 0.452

### O=Cc1cc(NS(=O)(=O)c2ccccc2)c2ccccc2n1, C16H12N2O3S

Harmonic vibrations (cm^-1): 13, 22, 46, 68, 95, 99, 133, 179, 182, 188, 205, 207, 285, 308, 323, 336, 376, 404, 410, 420, 451, 458, 480, 523, 527, 563, 596, 616, 621, 623, 646, 661, 702, 722, 739, 766, 768, 788, 796, 862, 868, 876, 898, 918, 951, 971, 997, 1004, 1005, 1015, 1017, 1020, 1045, 1052, 1099, 1102, 1117, 1149, 1178, 1186, 1198, 1204, 1214, 1254, 1274, 1327, 1346, 1348, 1378, 1394, 1404, 1413, 1458, 1473, 1482, 1499, 1516, 1560, 1612, 1632, 1636, 1640, 1664, 1760, 2985, 3177, 3189, 3194, 3198, 3206, 3206, 3213, 3215, 3220, 3243, 3623
Zero-point energy: 664.1 kJ/mol
Entropy at 298.15 K (vibrations below 60 cm^-1 counted as 60): 568.8 J/(mol K)
Rotational constants (GHz): 0.353, 0.211, 0.182